Tautomeric equilibria, calculated (isolated molecules, 298.15 K, ±0.02 eV):

| tautomer A | tautomer B | ΔH (A to B) (eV) | ΔG (A to B) (eV) | B at equilibrium (%) |
| --- | --- | --- | --- | --- |
| O=C(CP(=O)(O)O)OCS | O=P(O)(O)C=C(O)OCS | 0.646 | 0.647 | <1 |